Computed positions (Å) and forces (eV/Å, ±0.009), distorted molecules. Atoms in the order of the SMILES, hydrogens last

**C#C[C@@H](C=C)S/C=C\S**

Energy above the relaxed shape: 0.354 eV

atom  x (Å)   y (Å)   z (Å)   Fx (eV/Å)  Fy (eV/Å)  Fz (eV/Å)
C1    1.919   1.911   0.870   -0.001     0.003      0.010
C2    0.969   1.627   0.185   -0.047     0.009      -0.004
C3    -0.169  1.245   -0.640  -0.365     0.186      0.116
C4    0.184   0.368   -1.808  -2.513     1.473      1.230
C5    1.382   -0.051  -1.973  1.940      -3.727     -4.702
S6    -1.489  0.467   0.370   0.002      0.013      0.022
C7    -0.625  -0.935  0.950   -0.010     -0.006     0.001
C8    -1.179  -1.882  1.715   0.009      0.014      -0.013
S9    -2.828  -1.959  2.288   0.001      -0.002     0.003
H10   2.747   2.174   1.481   0.001      0.006      0.003
H11   -0.666  2.146   -1.004  -0.005     0.023      0.033
H12   -0.652  0.124   -2.451  0.172      -0.084     -0.049
H13   2.240   0.121   -1.422  1.155      0.610      1.295
H14   1.572   -0.747  -2.916  -0.331     1.488      2.048
H15   0.416   -1.006  0.666   -0.007     0.000      0.007
H16   -0.579  -2.718  2.046   -0.003     -0.004     0.001
H17   -3.259  -0.822  1.729   0.003      -0.002     -0.003

**C/C=C/C=C/CC**

Energy above the relaxed shape: 0.572 eV

atom  x (Å)   y (Å)   z (Å)   Fx (eV/Å)  Fy (eV/Å)  Fz (eV/Å)
C1    -0.303  -0.709  -3.766  2.821      9.010      -2.053
C2    0.083   0.114   -2.517  -0.511     -1.459     -0.369
C3    0.018   -0.444  -1.302  0.070      0.138      0.200
C4    0.361   0.248   -0.072  -0.001     -0.028     0.021
C5    0.298   -0.309  1.145   -0.003     -0.006     0.026
C6    0.627   0.395   2.422   -0.023     0.014      -0.014
C7    -0.581  0.488   3.351   0.015      0.013      0.001
H8    -1.065  -0.068  -4.318  0.496      -1.182     0.592
H9    0.592   -0.622  -4.465  -1.003     -0.673     0.729
H10   -0.587  -1.609  -3.597  -1.818     -5.754     1.149
H11   0.410   1.146   -2.595  -0.064     -0.105     -0.320
H12   -0.307  -1.477  -1.210  0.007      0.029      0.018
H13   0.689   1.279   -0.165  0.005      0.016      0.003
H14   -0.036  -1.340  1.228   0.003      0.011      0.000
H15   1.003   1.395   2.195   -0.002     -0.010     0.006
H16   1.431   -0.138  2.935   0.011      -0.002     0.009
H17   -1.387  1.045   2.876   -0.003     0.005      0.000
H18   -0.960  -0.504  3.595   -0.003     -0.013     0.000
H19   -0.322  0.988   4.284   0.002      -0.004     0.000